**Reaction enthalpies from bond strengths (calculated, isolated molecules, 298.15 K, bond dissociation enthalpies in kJ/mol, machine-learned potential, ±2 kJ/mol)**

COCC(O)C=CC1CC1 + OO -> OC(O)C=CC1CC1 + COCO; broken C-C in COCC(O)C=CC1CC1 298.9, O-O in OO 209.5; formed C-O in OC(O)C=CC1CC1 350.7, C-O in COCO 408.7; ΔH 508.4 - 759.4 = -251.0 kJ/mol